## Enthalpies of isomers (computed, isolated molecules, 298.15 K, ±0.2 kcal/mol)

### C13H14O

isomer                      relative enthalpy (kcal/mol)
CC(=O)/C=C\C=C/c1ccc(C)cc1  4.7
CC(=O)/C=C/C=C\c1ccc(C)cc1  2.4
CC(=O)/C=C\C=C\c1ccc(C)cc1  1.4
CC(=O)/C=C/C=C/c1ccc(C)cc1  0.0

### C8H14N2O2

isomer                        relative enthalpy (kcal/mol)
C=C[C@@H](N/C=C\N(C)C)C(=O)O  0.7
C=C[C@@H](N/C=C/N(C)C)C(=O)O  0.0

### C10H14O

isomer                          relative enthalpy (kcal/mol)
C=C[C@@H]1CCC(=O)[C@@H](C=C)C1  1.1
C=C[C@@H]1CCC(=O)[C@H](C=C)C1   0.0

### C7H9N

isomer                 relative enthalpy (kcal/mol)
C#C/C(CC=C)=N\C        66.5
C#CC/C=C/C=C/N         60.4
CC#C[C@@H](C#N)CC      41.3
C=C[C@@H]1C[C@H]1CC#N  37.4
C=C(C)/C=C(/C)C#N      22.5
N#CC[C@@H]1C=CCC1      14.4
N#C[C@@H]1CC=CCC1      10.6
CCc1ccncc1             0.0

### C8H16O

isomer                   relative enthalpy (kcal/mol)
CC(C)[C@@H]1C[C@@H]1CCO  2.5
CC(C)[C@@H]1C[C@H]1CCO   0.0

### C14H16O3

isomer                           relative enthalpy (kcal/mol)
COc1ccc(CC(=O)/C=C(/O)C2CC2)cc1  9.2
COc1ccc(CC(=O)/C=C(\O)C2CC2)cc1  0.0

### C10H18BNO4

isomer                                       relative enthalpy (kcal/mol)
OB(O)[C@@]12N[C@@H]3OCCC[C@@H]3[C@H]1CCCO2   6.4
OB(O)[C@@]12N[C@H]3OCCC[C@@H]3[C@@H]1CCCO2   1.8
OB(O)[C@@]12N[C@@H]3OCCC[C@@H]3[C@@H]1CCCO2  1.8
OB(O)[C@@]12N[C@@H]3OCCC[C@H]3[C@@H]1CCCO2   0.0

### C15H26N4OS

isomer                                            relative enthalpy (kcal/mol)
CC(C)[C@@H]1[C@H](C(C)C)CS[C@@H]1N(C)c1cncnc1NO   10.6
CC(C)[C@@H]1[C@@H](C(C)C)CS[C@@H]1N(C)c1cncnc1NO  6.2
CC(C)[C@H]1[C@@H](C(C)C)CS[C@@H]1N(C)c1cncnc1NO   3.2
CC(C)[C@@H]1[C@@H](C(C)C)CS[C@H]1N(C)c1cncnc1NO   0.0